Bond dissociation enthalpy by substituent, calculated (isolated molecules, 298.15 K, ±2 kJ/mol)

| substituent | molecule | product | bond dissociation enthalpy (kJ/mol) |
| --- | --- | --- | --- |
| tert-butyl | CCc1cccc(NC(=O)CC(C)(C)C)c1 | CCc1cccc([NH])c1 + CC(C)(C)C[C]=O | 346.8 |
| methyl | CCC(=O)Nc1cccc(CC)c1 | CC[C]=O + CCc1cccc([NH])c1 | 347.2 |
| vinyl | C=CCC(=O)Nc1cccc(CC)c1 | C=CC[C]=O + CCc1cccc([NH])c1 | 353.1 |
| hydroxymethyl | CCc1cccc(NC(=O)CCO)c1 | CCc1cccc([NH])c1 + O=[C]CCO | 355.3 |
| acetoxy | CCc1cccc(NC(=O)COC(C)=O)c1 | CCc1cccc([NH])c1 + CC(=O)OC[C]=O | 355.6 |
| mercapto | CCc1cccc(NC(=O)CS)c1 | CCc1cccc([NH])c1 + O=[C]CS | 356.1 |
| amino | CCc1cccc(NC(=O)CN)c1 | CCc1cccc([NH])c1 + NC[C]=O | 356.4 |
| methylthio | CCc1cccc(NC(=O)CSC)c1 | CCc1cccc([NH])c1 + CSC[C]=O | 358.9 |
| carboxy | CCc1cccc(NC(=O)CC(=O)O)c1 | CCc1cccc([NH])c1 + O=[C]CC(=O)O | 364.6 |
| fluoro | CCc1cccc(NC(=O)CF)c1 | CCc1cccc([NH])c1 + O=[C]CF | 364.8 |
| cyano | CCc1cccc(NC(=O)CC#N)c1 | CCc1cccc([NH])c1 + N#CC[C]=O | 365.8 |
| methylsulfonyl | CCc1cccc(NC(=O)CS(C)(=O)=O)c1 | CCc1cccc([NH])c1 + CS(=O)(=O)C[C]=O | 371.8 |